Computed conformers (gas phase, atoms numbered as in the SMILES, hydrogens last, machine-learned potential, ±0.1 kcal/mol)

**COC(=O)/C=C\c1ccc(C#N)cc1**

conformer: shape | ΔE (kcal/mol)
1: C1-O2-C3-O4 0°; O2-C3-C5-C6 -173°; C5-C6-C7-C8 -20° | 0.00
2: C1-O2-C3-O4 0°; O2-C3-C5-C6 178°; C5-C6-C7-C8 -147° | 0.00
3: C1-O2-C3-O4 0°; O2-C3-C5-C6 173°; C5-C6-C7-C8 -148° | 0.02
4: C1-O2-C3-O4 -3°; O2-C3-C5-C6 -43°; C5-C6-C7-C8 142° | 0.88

**COC(=O)/C=C\c1ccc(C)cc1**

1: C1-O2-C3-O4 0°; O2-C3-C5-C6 179°; C5-C6-C7-C8 180° | 0.00
2: C1-O2-C3-O4 0°; O2-C3-C5-C6 -179°; C5-C6-C7-C8 4° | 0.03
3: C1-O2-C3-O4 -4°; O2-C3-C5-C6 -43°; C5-C6-C7-C8 -38° | 1.08